Conformers (calculated, isolated molecules, atoms numbered as in the SMILES, hydrogens last, from a machine-learned potential, ±0.1 kcal/mol):

C[C@@H](c1ccccc1)[C@@]1([Si](C)(C)C)CN1:

conformer: shape | relative energy (kcal/mol)
- 1: C1-C2-C3-C4 18°; C1-C2-C9-Si10 -77°; C2-C9-Si10-C11 -76° | 0.00
- 2: C1-C2-C3-C4 66°; C1-C2-C9-Si10 177°; C2-C9-Si10-C11 -46° | 0.42
- 3: C1-C2-C3-C4 4°; C1-C2-C9-Si10 -65°; C2-C9-Si10-C11 -161° | 1.05
- 4: C1-C2-C3-C4 -133°; C1-C2-C9-Si10 84°; C2-C9-Si10-C11 74° | 1.84

C[C@@H](c1ccccc1)[C@]1([Si](C)(C)C)CN1:

- 1: C1-C2-C3-C4 66°; C1-C2-C9-Si10 175°; C2-C9-Si10-C11 -46° | 0.00
- 2: C1-C2-C3-C4 18°; C1-C2-C9-Si10 -77°; C2-C9-Si10-C11 -77° | 0.16
- 3: C1-C2-C3-C4 -151°; C1-C2-C9-Si10 84°; C2-C9-Si10-C11 72° | 1.09
- 4: C1-C2-C3-C4 19°; C1-C2-C9-Si10 -76°; C2-C9-Si10-C11 -75° | 1.39
- 5: C1-C2-C3-C4 179°; C1-C2-C9-Si10 -64°; C2-C9-Si10-C11 82° | 1.42

C[C@@H](c1ccccc1)[C@@]12CC[C@@H](OC(F)(F)F)C[C@H]1SCNC2:

- 1: C1-C2-C3-C4 47°; C1-C2-C9-C10 -80°; C11-C12-O13-C14 -133°; C12-O13-C14-F15 63°; C2 on C9 axial; C23 on C9 equatorial; O13 on C12 equatorial; S20 on C19 equatorial; C2 on C9 axial; C10 on C9 equatorial; C18 on C19 equatorial | 0.00
- 2: C1-C2-C3-C4 -132°; C1-C2-C9-C10 -81°; C11-C12-O13-C14 -106°; C12-O13-C14-F15 177°; C2 on C9 axial; C23 on C9 equatorial; O13 on C12 equatorial; S20 on C19 equatorial; C2 on C9 axial; C10 on C9 equatorial; C18 on C19 equatorial | 0.01
- 3: C1-C2-C3-C4 48°; C1-C2-C9-C10 -80°; C11-C12-O13-C14 -165°; C12-O13-C14-F15 167°; C2 on C9 axial; C23 on C9 equatorial; O13 on C12 equatorial; S20 on C19 equatorial; C2 on C9 axial; C10 on C9 equatorial; C18 on C19 equatorial | 0.73

C[C@@H](c1ccccc1)[C@@]12CC[C@H](OC(F)(F)F)C[C@@H]1SCNC2:

- 1: C1-C2-C3-C4 -138°; C1-C2-C9-C10 -71°; C11-C12-O13-C14 108°; C12-O13-C14-F15 63°; C2 on C9 equatorial; C23 on C9 axial; O13 on C12 equatorial; S20 on C19 equatorial; C2 on C9 axial; C10 on C9 equatorial; C18 on C19 axial | 0.00
- 2: C1-C2-C3-C4 -137°; C1-C2-C9-C10 -69°; C11-C12-O13-C14 69°; C12-O13-C14-F15 44°; C2 on C9 equatorial; C23 on C9 axial; O13 on C12 equatorial; S20 on C19 equatorial; C2 on C9 axial; C10 on C9 equatorial; C18 on C19 axial | 0.78
- 3: C1-C2-C3-C4 50°; C1-C2-C9-C10 157°; C11-C12-O13-C14 107°; C12-O13-C14-F15 -57°; C2 on C9 equatorial; C23 on C9 axial; O13 on C12 equatorial; S20 on C19 equatorial; C2 on C9 axial; C10 on C9 equatorial; C18 on C19 axial | 4.73
- 4: C1-C2-C3-C4 38°; C1-C2-C9-C10 -62°; C11-C12-O13-C14 101°; C12-O13-C14-F15 -177° | 5.08
- 5: C1-C2-C3-C4 40°; C1-C2-C9-C10 -60°; C11-C12-O13-C14 147°; C12-O13-C14-F15 175° | 5.13

C[C@@H](c1ccccc1)[C@@]12CC[C@H](OC(F)(F)F)C[C@H]1SCNC2:

- 1: C1-C2-C3-C4 46°; C1-C2-C9-C10 -80°; C11-C12-O13-C14 130°; C12-O13-C14-F15 -63°; C2 on C9 axial; C23 on C9 equatorial; O13 on C12 axial; S20 on C19 equatorial; C2 on C9 axial; C10 on C9 equatorial; C18 on C19 equatorial | 0.00
- 2: C1-C2-C3-C4 46°; C1-C2-C9-C10 -81°; C11-C12-O13-C14 108°; C12-O13-C14-F15 -58°; C2 on C9 axial; C23 on C9 equatorial; O13 on C12 axial; S20 on C19 equatorial; C2 on C9 axial; C10 on C9 equatorial; C18 on C19 equatorial | 0.02
- 3: C1-C2-C3-C4 48°; C1-C2-C9-C10 -80°; C11-C12-O13-C14 71°; C12-O13-C14-F15 164°; C2 on C9 axial; C23 on C9 equatorial; O13 on C12 axial; S20 on C19 equatorial; C2 on C9 axial; C10 on C9 equatorial; C18 on C19 equatorial | 0.71

C[C@@H](c1ccccc1)[C@@]12CCCCC[C@@H]1CCS2:

- 1: C1-C2-C3-C4 -130°; C1-C2-C9-C10 52° | 0.00
- 2: C1-C2-C3-C4 46°; C1-C2-C9-C10 58° | 0.35
- 3: C1-C2-C3-C4 47°; C1-C2-C9-C10 55° | 1.85
- 4: C1-C2-C3-C4 48°; C1-C2-C9-C10 57° | 2.56